Conformers of CC(C)c1ccc(/N=N/[C@@H]2CC[C@@H]3OCCC[C@H]3C2)cc1, computed (gas phase, atoms numbered as in the SMILES, hydrogens last, from a machine-learned potential, ±0.1 kcal/mol)

| conformer | shape | energy above the lowest (kcal/mol) |
| --- | --- | --- |
| 1 | C1-C2-C4-C5 120°; C6-C7-N8-N9 -178°; N8-N9-C10-C11 -124° | 0.00 |
| 2 | C1-C2-C4-C5 -67°; C6-C7-N8-N9 169°; N8-N9-C10-C11 -129° | 0.15 |
| 3 | C1-C2-C4-C5 156°; C6-C7-N8-N9 4°; N8-N9-C10-C11 -124° | 0.34 |
| 4 | C1-C2-C4-C5 59°; C6-C7-N8-N9 175°; N8-N9-C10-C11 -124° | 2.32 |
| 5 | C1-C2-C4-C5 59°; C6-C7-N8-N9 -170°; N8-N9-C10-C11 -108° | 2.44 |